Computed conformers of CC(C)(C)CC(=O)SCOc1ccccc1 (isolated molecules, atoms numbered as in the SMILES, hydrogens last, from a machine-learned potential, ±0.4 kJ/mol)

| conformer | shape | energy above the lowest (kJ/mol) |
| --- | --- | --- |
| 1 | C1-C2-C5-C6 60°; C2-C5-C6-O7 78°; C5-C6-S8-C9 171°; C6-S8-C9-O10 -112°; S8-C9-O10-C11 67° | 0.0 |
| 2 | C1-C2-C5-C6 62°; C2-C5-C6-O7 -78°; C5-C6-S8-C9 -173°; C6-S8-C9-O10 116°; S8-C9-O10-C11 -70° | 0.0 |
| 3 | C1-C2-C5-C6 55°; C2-C5-C6-O7 68°; C5-C6-S8-C9 -179°; C6-S8-C9-O10 123°; S8-C9-O10-C11 -73° | 4.5 |
| 4 | C1-C2-C5-C6 55°; C2-C5-C6-O7 71°; C5-C6-S8-C9 174°; C6-S8-C9-O10 -85°; S8-C9-O10-C11 176° | 9.7 |
| 5 | C1-C2-C5-C6 -56°; C2-C5-C6-O7 -70°; C5-C6-S8-C9 -177°; C6-S8-C9-O10 -171°; S8-C9-O10-C11 79° | 13.7 |